**Calculated electron affinities of radicals (gas phase, 298.15 K, ±0.6 kcal/mol)**

radical,anion,electron affinity (kcal/mol)
[CH2]C(=O)Nc1cc(Cl)cc(CC)n1,[CH2-]C(=O)Nc1cc(Cl)cc(CC)n1,50.5
CCc1cc([NH])cc(-c2ccccc2)n1,CCc1cc([NH-])cc(-c2ccccc2)n1,55.3
[CH2]C(=O)Nc1cc(CC)nc([N+](=O)[O-])c1,[CH2-]C(=O)Nc1cc(CC)nc([N+](=O)[O-])c1,59.9
CCc1cc([O])nc(CC)c1,CCc1cc([O-])nc(CC)c1,60.9
CCc1cc([O])nc(SC)c1,CCc1cc([O-])nc(SC)c1,62.6
CN(C)c1cc(C(=O)O)cc([O])n1,CN(C)c1cc(C(=O)O)cc([O-])n1,63.8
CCc1cc(Cl)cc([N]C(C)=O)n1,CCc1cc(Cl)cc([N-]C(C)=O)n1,72.8
CN(C)c1cc(C2CC2)cc(C([O])=O)n1,CN(C)c1cc(C2CC2)cc(C(=O)[O-])n1,78.4
CCc1cc([N]C(C)=O)cc([N+](=O)[O-])n1,CCc1cc([N-]C(C)=O)cc([N+](=O)[O-])n1,84.6
CN(C)c1cc(C([O])=O)cc(O)n1,CN(C)c1cc(C(=O)[O-])cc(O)n1,86.6
CN(C)c1cc(C([O])=O)cc(F)n1,CN(C)c1cc(C(=O)[O-])cc(F)n1,90.6